Calculated bond dissociation enthalpy by substituent (isolated molecules, 298.15 K, machine-learned potential, ±0.6 kcal/mol)

substituent: molecule, product, bond dissociation enthalpy (kcal/mol)
carbamoyl: CC(C)(C)c1cc2ccc(C(N)=O)cc2o1, CC(C)(C)c1cc2c[c]c(C(N)=O)cc2o1 + [H], 111.2
dimethylamino: CN(C)c1ccc2cc(C(C)(C)C)oc2c1, CN(C)c1[c]cc2cc(C(C)(C)C)oc2c1 + [H], 111.4
tert-butyl: CC(C)(C)c1ccc2cc(C(C)(C)C)oc2c1, CC(C)(C)c1[c]cc2cc(C(C)(C)C)oc2c1 + [H], 111.7
acetyl: CC(=O)c1ccc2cc(C(C)(C)C)oc2c1, CC(=O)c1[c]cc2cc(C(C)(C)C)oc2c1 + [H], 112.2
isopropyl: CC(C)c1ccc2cc(C(C)(C)C)oc2c1, CC(C)c1[c]cc2cc(C(C)(C)C)oc2c1 + [H], 112.4
cyclopropyl: CC(C)(C)c1cc2ccc(C3CC3)cc2o1, CC(C)(C)c1cc2c[c]c(C3CC3)cc2o1 + [H], 112.5
vinyl: C=Cc1ccc2cc(C(C)(C)C)oc2c1, C=Cc1[c]cc2cc(C(C)(C)C)oc2c1 + [H], 112.5
aminomethyl: CC(C)(C)c1cc2ccc(CN)cc2o1, CC(C)(C)c1cc2c[c]c(CN)cc2o1 + [H], 112.9
methyl: Cc1ccc2cc(C(C)(C)C)oc2c1, Cc1[c]cc2cc(C(C)(C)C)oc2c1 + [H], 113.0
ethyl: CCc1ccc2cc(C(C)(C)C)oc2c1, CCc1[c]cc2cc(C(C)(C)C)oc2c1 + [H], 113.0
methylthio: CSc1ccc2cc(C(C)(C)C)oc2c1, CSc1[c]cc2cc(C(C)(C)C)oc2c1 + [H], 113.0
H: CC(C)(C)c1cc2ccccc2o1, CC(C)(C)c1cc2c[c]ccc2o1 + [H], 113.1
mercapto: CC(C)(C)c1cc2ccc(S)cc2o1, CC(C)(C)c1cc2c[c]c(S)cc2o1 + [H], 113.2
acetamido: CC(=O)Nc1ccc2cc(C(C)(C)C)oc2c1, CC(=O)Nc1[c]cc2cc(C(C)(C)C)oc2c1 + [H], 113.3
methoxy: COc1ccc2cc(C(C)(C)C)oc2c1, COc1[c]cc2cc(C(C)(C)C)oc2c1 + [H], 113.4
amino: CC(C)(C)c1cc2ccc(N)cc2o1, CC(C)(C)c1cc2c[c]c(N)cc2o1 + [H], 113.6
hydroxy: CC(C)(C)c1cc2ccc(O)cc2o1, CC(C)(C)c1cc2c[c]c(O)cc2o1 + [H], 113.7
hydroxymethyl: CC(C)(C)c1cc2ccc(CO)cc2o1, CC(C)(C)c1cc2c[c]c(CO)cc2o1 + [H], 113.8
formyl: CC(C)(C)c1cc2ccc(C=O)cc2o1, CC(C)(C)c1cc2c[c]c(C=O)cc2o1 + [H], 113.8
methoxycarbonyl: COC(=O)c1ccc2cc(C(C)(C)C)oc2c1, COC(=O)c1[c]cc2cc(C(C)(C)C)oc2c1 + [H], 114.1
carboxy: CC(C)(C)c1cc2ccc(C(=O)O)cc2o1, CC(C)(C)c1cc2c[c]c(C(=O)O)cc2o1 + [H], 114.3
ethynyl: C#Cc1ccc2cc(C(C)(C)C)oc2c1, C#Cc1[c]cc2cc(C(C)(C)C)oc2c1 + [H], 114.3
bromo: CC(C)(C)c1cc2ccc(Br)cc2o1, CC(C)(C)c1cc2c[c]c(Br)cc2o1 + [H], 114.4
acetoxy: CC(=O)Oc1ccc2cc(C(C)(C)C)oc2c1, CC(=O)Oc1[c]cc2cc(C(C)(C)C)oc2c1 + [H], 114.4
trifluoromethyl: CC(C)(C)c1cc2ccc(C(F)(F)F)cc2o1, CC(C)(C)c1cc2c[c]c(C(F)(F)F)cc2o1 + [H], 114.5
methylsulfonyl: CC(C)(C)c1cc2ccc(S(C)(=O)=O)cc2o1, CC(C)(C)c1cc2c[c]c(S(C)(=O)=O)cc2o1 + [H], 114.8
chloro: CC(C)(C)c1cc2ccc(Cl)cc2o1, CC(C)(C)c1cc2c[c]c(Cl)cc2o1 + [H], 114.8
cyano: CC(C)(C)c1cc2ccc(C#N)cc2o1, CC(C)(C)c1cc2c[c]c(C#N)cc2o1 + [H], 114.9
fluoro: CC(C)(C)c1cc2ccc(F)cc2o1, CC(C)(C)c1cc2c[c]c(F)cc2o1 + [H], 115.5
nitro: CC(C)(C)c1cc2ccc([N+](=O)[O-])cc2o1, CC(C)(C)c1cc2c[c]c([N+](=O)[O-])cc2o1 + [H], 115.7

H: COC(=O)OCSC, COC(=O)O[CH]SC + [H], 94.2
2-furyl: CSCOC(=O)OCc1ccco1, CS[CH]OC(=O)OCc1ccco1 + [H], 94.3
dimethylphosphino: CSCOC(=O)OCP(C)C, CS[CH]OC(=O)OCP(C)C + [H], 94.3
phenoxy: CSCOC(=O)OCOc1ccccc1, CS[CH]OC(=O)OCOc1ccccc1 + [H], 94.4
vinyl: C=CCOC(=O)OCSC, C=CCOC(=O)O[CH]SC + [H], 95.3
2-thienyl: CSCOC(=O)OCc1cccs1, CS[CH]OC(=O)OCc1cccs1 + [H], 95.3
chloromethyl: CSCOC(=O)OCCCl, CS[CH]OC(=O)OCCCl + [H], 95.6
fluoromethyl: CSCOC(=O)OCCF, CS[CH]OC(=O)OCCF + [H], 95.7

trimethylsilyl: COC(=O)c1ncccc1[Si](C)(C)C, COC(=O)c1nc[c]cc1[Si](C)(C)C + [H], 113.0
acetamido: COC(=O)c1ncccc1NC(C)=O, COC(=O)c1nc[c]cc1NC(C)=O + [H], 113.0
cyclopropyl: COC(=O)c1ncccc1C1CC1, COC(=O)c1nc[c]cc1C1CC1 + [H], 113.1
ethyl: CCc1cccnc1C(=O)OC, CCc1c[c]cnc1C(=O)OC + [H], 113.1
oxiranyl: COC(=O)c1ncccc1C1CO1, COC(=O)c1nc[c]cc1C1CO1 + [H], 113.1
methylthio: COC(=O)c1ncccc1SC, COC(=O)c1nc[c]cc1SC + [H], 113.1
acetoxy: COC(=O)c1ncccc1OC(C)=O, COC(=O)c1nc[c]cc1OC(C)=O + [H], 113.2
mercapto: COC(=O)c1ncccc1S, COC(=O)c1nc[c]cc1S + [H], 113.2
phenyl: COC(=O)c1ncccc1-c1ccccc1, COC(=O)c1nc[c]cc1-c1ccccc1 + [H], 113.3
bromo: COC(=O)c1ncccc1Br, COC(=O)c1nc[c]cc1Br + [H], 113.4
H: 2-methoxycarbonylpyridine (COC(=O)c1ccccn1), COC(=O)c1cc[c]cn1 + [H], 113.5
4-cyanophenyl: COC(=O)c1ncccc1-c1ccc(C#N)cc1, COC(=O)c1nc[c]cc1-c1ccc(C#N)cc1 + [H], 113.6
formyl: COC(=O)c1ncccc1C=O, COC(=O)c1nc[c]cc1C=O + [H], 113.6
methoxycarbonyl: COC(=O)c1cccnc1C(=O)OC, COC(=O)c1c[c]cnc1C(=O)OC + [H], 113.7
cyano: COC(=O)c1ncccc1C#N, COC(=O)c1nc[c]cc1C#N + [H], 114.1